**Conformers, calculated (isolated molecules, atoms numbered as in the SMILES, hydrogens last, machine-learned potential, ±0.4 kJ/mol)**

CC(=O)OC(=O)COc1ccccc1

conformer: shape | relative energy (kJ/mol)
1: C1-C2-O4-C5 157°; C2-O4-C5-O6 139°; O4-C5-C7-O8 -21°; C5-C7-O8-C9 -71°; C7-O8-C9-C10 1° | 0.0
2: C1-C2-O4-C5 -160°; C2-O4-C5-O6 -139°; O4-C5-C7-O8 27°; C5-C7-O8-C9 -171°; C7-O8-C9-C10 -4° | 4.5
3: C1-C2-O4-C5 -50°; C2-O4-C5-O6 -15°; O4-C5-C7-O8 -33°; C5-C7-O8-C9 -63°; C7-O8-C9-C10 -9° | 6.8
4: C1-C2-O4-C5 -159°; C2-O4-C5-O6 -138°; O4-C5-C7-O8 25°; C5-C7-O8-C9 -161°; C7-O8-C9-C10 -120° | 8.6
5: C1-C2-O4-C5 -34°; C2-O4-C5-O6 -10°; O4-C5-C7-O8 174°; C5-C7-O8-C9 -75°; C7-O8-C9-C10 1° | 9.4

C=C[C@]12CCCC[C@H](C)[C@H]1CNCN2/C(NC)=C(\F)c1cscn1

1: C1-C2-C3-C4 96°; C13-N14-C15-N16 -135°; N14-C15-N16-C17 50°; C15-C18-C20-C21 177°; hydrogen bond N16-H···N24 2.00 Å | 0.0
2: C1-C2-C3-C4 -14°; C13-N14-C15-N16 133°; N14-C15-N16-C17 -47°; C15-C18-C20-C21 -177°; hydrogen bond N16-H···N24 2.00 Å | 4.7
3: C1-C2-C3-C4 143°; C13-N14-C15-N16 -135°; N14-C15-N16-C17 41°; C15-C18-C20-C21 178°; hydrogen bond N16-H···N24 2.01 Å | 8.6
4: C1-C2-C3-C4 -7°; C13-N14-C15-N16 -58°; N14-C15-N16-C17 -61°; C15-C18-C20-C21 -173°; hydrogen bond N16-H···N24 2.06 Å | 8.6
5: C1-C2-C3-C4 -171°; C13-N14-C15-N16 113°; N14-C15-N16-C17 -74°; C15-C18-C20-C21 -177°; hydrogen bond N16-H···N24 2.11 Å | 8.9

C=C[C@]12CCCC[C@@H](C)[C@H]1CNCN2/C(NC)=C(/F)c1cscn1

1: C1-C2-C3-C4 -22°; C13-N14-C15-N16 128°; N14-C15-N16-C17 -61°; C15-C18-C20-C21 174° | 0.0
2: C1-C2-C3-C4 11°; C13-N14-C15-N16 90°; N14-C15-N16-C17 140°; C15-C18-C20-C21 22° | 7.5
3: C1-C2-C3-C4 -28°; C13-N14-C15-N16 -104°; N14-C15-N16-C17 34°; C15-C18-C20-C21 166°; hydrogen bond N12-H···N24 2.21 Å | 8.9
4: C1-C2-C3-C4 -1°; C13-N14-C15-N16 -129°; N14-C15-N16-C17 -135°; C15-C18-C20-C21 -170° | 9.5
5: C1-C2-C3-C4 -25°; C13-N14-C15-N16 -85°; N14-C15-N16-C17 35°; C15-C18-C20-C21 -53° | 23.8